Conformers (computed, gas phase, atoms numbered as in the SMILES, hydrogens last, ±0.4 kJ/mol):

C[C@H](Br)Cc1ccc(C#N)cc1

{"conformer": "1", "shape": "C1-C2-C4-C5 -174°; C2-C4-C5-C6 77°", "energy_above_the_lowest_kj_per_mol": 0.0}
{"conformer": "2", "shape": "C1-C2-C4-C5 -65°; C2-C4-C5-C6 -76°", "energy_above_the_lowest_kj_per_mol": 0.0}
{"conformer": "3", "shape": "C1-C2-C4-C5 56°; C2-C4-C5-C6 91°", "energy_above_the_lowest_kj_per_mol": 1.8}

N[C@H]1CCC[C@H](NC(=O)Nc2cnc3c(c2)CCCCC3)N1

{"conformer": "1", "shape": "H23-N1-C2-C3 168°; C5-C6-N7-C8 166°; C6-N7-C8-O9 -150°; N7-C8-N10-C11 176°; C8-N10-C11-C12 -169°; hydrogen bond N10-H···N22 1.99 Å", "energy_above_the_lowest_kj_per_mol": 0.0}
{"conformer": "2", "shape": "H23-N1-C2-C3 -60°; C5-C6-N7-C8 165°; C6-N7-C8-O9 -150°; N7-C8-N10-C11 177°; C8-N10-C11-C12 -169°; hydrogen bond N10-H···N22 1.99 Å", "energy_above_the_lowest_kj_per_mol": 0.3}
{"conformer": "3", "shape": "H23-N1-C2-C3 178°; C5-C6-N7-C8 77°; C6-N7-C8-O9 12°; N7-C8-N10-C11 -177°; C8-N10-C11-C12 -12°; N1 on C2 axial; N7 on C6 equatorial", "energy_above_the_lowest_kj_per_mol": 0.8}
{"conformer": "4", "shape": "H23-N1-C2-C3 -179°; C5-C6-N7-C8 164°; C6-N7-C8-O9 -150°; N7-C8-N10-C11 177°; C8-N10-C11-C12 17°; hydrogen bond N10-H···N22 2.01 Å", "energy_above_the_lowest_kj_per_mol": 5.8}
{"conformer": "5", "shape": "H23-N1-C2-C3 -179°; C5-C6-N7-C8 -54°; C6-N7-C8-O9 147°; N7-C8-N10-C11 177°; C8-N10-C11-C12 2°; hydrogen bond N10-H···N22 1.98 Å", "energy_above_the_lowest_kj_per_mol": 15.4}

N[C@H]1CCC[C@@H](NC(=O)Nc2cnc3c(c2)CCCCC3)N1

{"conformer": "1", "shape": "H23-N1-C2-C3 174°; C5-C6-N7-C8 -162°; C6-N7-C8-O9 153°; N7-C8-N10-C11 -176°; C8-N10-C11-C12 -11°; N1 on C2 equatorial; N7 on C6 equatorial; hydrogen bond N10-H···N22 2.01 Å", "energy_above_the_lowest_kj_per_mol": 0.0}
{"conformer": "2", "shape": "H23-N1-C2-C3 174°; C5-C6-N7-C8 -75°; C6-N7-C8-O9 9°; N7-C8-N10-C11 -174°; C8-N10-C11-C12 155°; N1 on C2 equatorial; N7 on C6 equatorial", "energy_above_the_lowest_kj_per_mol": 10.4}
{"conformer": "3", "shape": "H23-N1-C2-C3 -69°; C5-C6-N7-C8 -77°; C6-N7-C8-O9 -11°; N7-C8-N10-C11 176°; C8-N10-C11-C12 21°; N1 on C2 equatorial; N7 on C6 equatorial", "energy_above_the_lowest_kj_per_mol": 10.9}
{"conformer": "4", "shape": "H23-N1-C2-C3 -69°; C5-C6-N7-C8 -77°; C6-N7-C8-O9 -12°; N7-C8-N10-C11 174°; C8-N10-C11-C12 21°; N1 on C2 equatorial; N7 on C6 equatorial", "energy_above_the_lowest_kj_per_mol": 23.7}

O=S(=O)(c1cncnc1)[C@]1(Br)CCC[C@H](Oc2ncc(NO)s2)S1

{"conformer": "1", "shape": "O1-S2-C4-C5 -21°; O1-S2-C10-Br11 54°; C14-C15-O16-C17 155°; C15-O16-C17-N18 -6°; C19-C20-N21-O22 -108°; S2 on C10 equatorial; Br11 on C10 axial; O16 on C15 equatorial", "energy_above_the_lowest_kj_per_mol": 0.0}
{"conformer": "2", "shape": "O1-S2-C4-C5 -21°; O1-S2-C10-Br11 54°; C14-C15-O16-C17 156°; C15-O16-C17-N18 -10°; C19-C20-N21-O22 6°; S2 on C10 equatorial; Br11 on C10 axial; O16 on C15 equatorial", "energy_above_the_lowest_kj_per_mol": 4.5}
{"conformer": "3", "shape": "O1-S2-C4-C5 -157°; O1-S2-C10-Br11 65°; C14-C15-O16-C17 153°; C15-O16-C17-N18 -8°; C19-C20-N21-O22 -108°; S2 on C10 equatorial; Br11 on C10 axial; O16 on C15 equatorial", "energy_above_the_lowest_kj_per_mol": 6.6}
{"conformer": "4", "shape": "O1-S2-C4-C5 -155°; O1-S2-C10-Br11 -175°; C14-C15-O16-C17 89°; C15-O16-C17-N18 -4°; C19-C20-N21-O22 -8°; S2 on C10 equatorial; Br11 on C10 axial; O16 on C15 equatorial", "energy_above_the_lowest_kj_per_mol": 6.7}
{"conformer": "5", "shape": "O1-S2-C4-C5 -23°; O1-S2-C10-Br11 -63°; C14-C15-O16-C17 81°; C15-O16-C17-N18 4°; C19-C20-N21-O22 9°", "energy_above_the_lowest_kj_per_mol": 7.9}

O=S(=O)(c1cncnc1)[C@]1(Br)CCC[C@@H](Oc2ncc(NO)s2)S1

{"conformer": "1", "shape": "O1-S2-C4-C5 -22°; O1-S2-C10-Br11 54°; C14-C15-O16-C17 -167°; C15-O16-C17-N18 16°; C19-C20-N21-O22 10°; S2 on C10 equatorial; Br11 on C10 axial; O16 on C15 axial", "energy_above_the_lowest_kj_per_mol": 0.0}
{"conformer": "2", "shape": "O1-S2-C4-C5 23°; O1-S2-C10-Br11 -176°; C14-C15-O16-C17 -166°; C15-O16-C17-N18 12°; C19-C20-N21-O22 9°; S2 on C10 equatorial; Br11 on C10 axial; O16 on C15 axial", "energy_above_the_lowest_kj_per_mol": 0.0}
{"conformer": "3", "shape": "O1-S2-C4-C5 22°; O1-S2-C10-Br11 -177°; C14-C15-O16-C17 -83°; C15-O16-C17-N18 -2°; C19-C20-N21-O22 8°; S2 on C10 equatorial; Br11 on C10 axial; O16 on C15 axial", "energy_above_the_lowest_kj_per_mol": 8.6}
{"conformer": "4", "shape": "O1-S2-C4-C5 152°; O1-S2-C10-Br11 165°; C14-C15-O16-C17 -83°; C15-O16-C17-N18 0°; C19-C20-N21-O22 -9°; S2 on C10 equatorial; Br11 on C10 axial; O16 on C15 axial", "energy_above_the_lowest_kj_per_mol": 13.6}
{"conformer": "5", "shape": "O1-S2-C4-C5 -151°; O1-S2-C10-Br11 -172°; C14-C15-O16-C17 -83°; C15-O16-C17-N18 0°; C19-C20-N21-O22 -9°", "energy_above_the_lowest_kj_per_mol": 15.7}

Cl/N=C/C=C\c1ccc(Cl)cc1

{"conformer": "1", "shape": "N2-C3-C4-C5 174°; C4-C5-C6-C7 -41°", "energy_above_the_lowest_kj_per_mol": 0.0}
{"conformer": "2", "shape": "N2-C3-C4-C5 180°; C4-C5-C6-C7 -90°", "energy_above_the_lowest_kj_per_mol": 7.2}
{"conformer": "3", "shape": "N2-C3-C4-C5 -35°; C4-C5-C6-C7 148°", "energy_above_the_lowest_kj_per_mol": 20.1}